A relaxed molecule: calculated positions (Å); atoms in the order of the SMILES, hydrogens last

C1: at (-0.341, 0.282, 3.044)
O2: at (0.246, 1.145, 2.088)
C3: at (1.097, 0.497, 1.173)
C4: at (0.418, -0.166, -0.039)
O5: at (-0.171, -1.335, 0.504)
C6: at (-0.671, -2.310, -0.394)
O7: at (1.417, -0.501, -0.981)
C8: at (2.481, -1.313, -0.511)
C9: at (-0.576, 0.766, -0.794)
C10: at (0.021, 2.175, -0.895)
C11: at (-0.836, 0.285, -2.228)
C12: at (-1.916, 0.848, -0.059)
H13: at (0.424, -0.325, 3.536)
H14: at (-1.077, -0.382, 2.593)
H15: at (-0.821, 0.920, 3.782)
H16: at (1.784, 1.252, 0.797)
H17: at (1.672, -0.277, 1.691)
H18: at (-0.656, -3.256, 0.144)
H19: at (-1.697, -2.093, -0.693)
H20: at (-0.049, -2.390, -1.283)
H21: at (2.114, -2.125, 0.117)
H22: at (2.957, -1.730, -1.395)
H23: at (3.218, -0.733, 0.044)
H24: at (-0.639, 2.797, -1.501)
H25: at (0.116, 2.642, 0.083)
H26: at (0.998, 2.150, -1.378)
H27: at (-1.488, 1.009, -2.717)
H28: at (-1.336, -0.680, -2.265)
H29: at (0.087, 0.215, -2.798)
H30: at (-2.380, -0.131, 0.043)
H31: at (-2.593, 1.480, -0.636)
H32: at (-1.802, 1.284, 0.928)

Bonds of each atom but hydrogen, with their lengths:
C1: O2 1.415, H13 1.093, H14 1.089, H15 1.087
O2: C1 1.415, C3 1.408
C3: O2 1.408, C4 1.539, H16 1.088, H17 1.095
C4: C3 1.539, O5 1.417, O7 1.413, C9 1.558
O5: C4 1.417, C6 1.417
C6: O5 1.417, H18 1.088, H19 1.090, H20 1.088
O7: C4 1.413, C8 1.419
C8: O7 1.419, H21 1.090, H22 1.087, H23 1.090
C9: C4 1.558, C10 1.534, C11 1.535, C12 1.531
C10: C9 1.534, H24 1.091, H25 1.088, H26 1.090
C11: C9 1.535, H27 1.090, H28 1.087, H29 1.087
C12: C9 1.531, H30 1.088, H31 1.091, H32 1.085

SMILES: COCC(OC)(OC)C(C)(C)C